**Electron affinities of radicals, computed (gas phase, 298.15 K, from a machine-learned potential, ±0.6 kcal/mol)**

radical: anion, electron affinity (kcal/mol)
[CH2]C(=O)Nc1cn[nH]c1: [CH2-]C(=O)Nc1cn[nH]c1, 41.3
CC(=O)[N]c1cn[nH]c1: CC(=O)[N-]c1cn[nH]c1, 58.4
CC(=O)NC1=C[N]N=C1: CC(=O)Nc1cn[n-]c1, 65.7
[CH2]C(=O)Nc1cc(C#N)cc(N)n1: [CH2-]C(=O)Nc1cc(C#N)cc(N)n1, 53.7
CC(=O)[N]c1cc(C#N)cc(N)n1: CC(=O)[N-]c1cc(C#N)cc(N)n1, 73.3
CC(=O)Nc1cc(C#N)cc([NH])n1: CC(=O)Nc1cc(C#N)cc([NH-])n1, 64.6
C=CCCOCOCc1ccc([NH])cc1: C=CCCOCOCc1ccc([NH-])cc1, 41.5